## Isomers (computed, gas phase, 298.15 K)

### C4H3F6NO2 (±0.01 eV)

| isomer | ΔH relative to the lowest isomer listed (eV) |
| --- | --- |
| FC(F)(F)O/C=N/COC(F)(F)F | 0.000 |
| FC(F)(F)O/C=N\COC(F)(F)F | 0.063 |

### C14H15NO2 (±0.03 eV)

| isomer | ΔH relative to the lowest isomer listed (eV) |
| --- | --- |
| C=CC[C@H]1C(=O)NC(=O)[C@@H]1c1ccc(C)cc1 | 0.000 |
| O=C1NC(=O)[C@H](C2CCC2)[C@H]1c1ccccc1 | 0.299 |
| COC[C@H]1CC[C@@H](c2ccc(C#N)cc2)C1=O | 1.242 |

### C7H13FN2O (±0.009 eV)

| isomer | ΔH relative to the lowest isomer listed (eV) |
| --- | --- |
| F[C@H]1COC[C@H]2NCNC[C@H]12 | 0.000 |
| F[C@H]1COC[C@@H]2NCNC[C@@H]12 | 0.016 |
| F[C@H]1COC[C@H]2NCNC[C@@H]12 | 0.135 |
| F[C@H]1COC[C@@H]2NCNC[C@H]12 | 0.140 |